Reaction enthalpies from bond strengths (calculated, gas phase, 298.15 K, bond dissociation enthalpies in kJ/mol, machine-learned potential, ±2 kJ/mol)

C=CCNC=CC1CC1 + O (water) -> OC1CC1 (hydroxycyclopropane) + C=CCNC=C; broken C-C in C=CCNC=CC1CC1 462.9, O-H in O (water) 496.4; formed C-O in OC1CC1 (hydroxycyclopropane) 429.6, C-H in C=CCNC=C 471.4; ΔH 959.3 - 901.0 = 58.3 kJ/mol